# Isomers (computed, isolated molecules, 298.15 K)

## C13H18BN5O4S (±0.3 kcal/mol)

isomer: enthalpy above the lowest of these (kcal/mol)
C[C@@]1(/C(C=O)=N\c2nccnn2)NCS[C@@]2(O)C[C@H](B(O)O)C[C@@H]12: 6.2
C[C@@]1(/C(C=O)=N/c2nccnn2)NCS[C@]2(O)C[C@@H](B(O)O)C[C@H]21: 3.7
C[C@@]1(/C(C=O)=N/c2nccnn2)NCS[C@@]2(O)C[C@@H](B(O)O)C[C@@H]12: 0.9
C[C@@]1(/C(C=O)=N/c2nccnn2)NCS[C@]2(O)C[C@@H](B(O)O)C[C@@H]21: 0.0

## C7H13NS (±0.19 kcal/mol)

C1CC[C@@H]2NSC[C@@H]2C1: 0.4
C1CC[C@@H]2NSC[C@H]2C1: 0.0

## C5H10N2O (±0.18 kcal/mol)

C1C[C@@H]2OCN[C@H]2N1: 19.6
C1C[C@@H]2OCN[C@@H]2N1: 0.0

## C10H15NO3 (±0.2 kcal/mol)

CC(=O)N[C@@H]1CCC=C[C@@H]1OC(C)=O: 1.4
CC(=O)N[C@@H]1CCC=C[C@H]1OC(C)=O: 0.0

## C8H16N2O5S (±0.7 kcal/mol)

COC1(OC)C[C@@H](S)CC[C@@]1(NO)[N+](=O)[O-]: 124.8
COC(=O)C[C@@H](C(=O)NCCN)S(C)(=O)=O: 6.8
CC(=O)N[C@@H](CCO)C(=O)NCS(C)(=O)=O: 0.0

## C4H3NO2S (±0.4 kcal/mol)

O=[N+]([O-])c1cccs1: 56.7
CSC(=O)C(=O)C#N: 9.5
N#CC(=O)CC(=O)S: 5.3
N#CCC(=O)C(=O)S: 0.0

## C12H15NO3 (±0.7 kcal/mol)

O=[N+]([O-])c1ccc([C@@H]2CC[C@H]2CCO)cc1: 85.4
CC(C)(C)[C@@H]1O[C@H]1c1ccc([N+](=O)[O-])cc1: 85.3
CO[C@@H]1CC[C@H](c2ccc([N+](=O)[O-])cc2)C1: 75.5
COc1ccc([C@@H]2CC[C@H]([N+](=O)[O-])C2)cc1: 72.4
O=[N+]([O-])[C@H]1CC[C@@H](Oc2ccccc2)CC1: 65.2
COC[C@@H]1COC(=O)[C@H]1c1ccc(N)cc1: 9.7
COC[C@@H]1C(=O)OC[C@H]1c1ccc(N)cc1: 9.2
Nc1ccc([C@@H]2C(=O)OC[C@H]2CCO)cc1: 0.0

## C6H11ClO3 (±0.2 kcal/mol)

CC(=O)C[C@@H](O)[C@H](O)CCl: 1.2
CC(=O)C[C@@H](O)[C@@H](O)CCl: 0.0